**Effects of one substituent, calculated (isolated molecules, 298.15 K, ±2 kJ/mol)**

Bond dissociation enthalpy:

substituent,molecule,product,bond dissociation enthalpy (kJ/mol)
phenyl,C=CCC(C=C)OC(=O)Cc1ccccc1,C=C[CH]CC=C + [O]C(=O)Cc1ccccc1,323
methylthio,C=CCC(C=C)OC(=O)CSC,C=C[CH]CC=C + CSCC([O])=O,308
acetyl,C=CCC(C=C)OC(=O)CC(C)=O,C=C[CH]CC=C + CC(=O)CC([O])=O,323
2-thienyl,C=CCC(C=C)OC(=O)Cc1cccs1,C=C[CH]CC=C + [O]C(=O)Cc1cccs1,324
H,C=CCC(C=C)OC(C)=O,C=C[CH]CC=C + CC([O])=O,316
methoxy,C=CCC(C=C)OC(=O)COC,C=C[CH]CC=C + COCC([O])=O,323

substituent,molecule,product,bond dissociation enthalpy (kJ/mol)
amino,Nc1ccc(Cc2ccccc2)cn1,Nc1ccc(Cc2ccccc2)[c]n1 + [H],450
hydroxy,Oc1ccc(Cc2ccccc2)cn1,Oc1ccc(Cc2ccccc2)[c]n1 + [H],454
acetyl,CC(=O)c1ccc(Cc2ccccc2)cn1,CC(=O)c1ccc(Cc2ccccc2)[c]n1 + [H],450
isopropyl,CC(C)c1ccc(Cc2ccccc2)cn1,CC(C)c1ccc(Cc2ccccc2)[c]n1 + [H],445
chloro,Clc1ccc(Cc2ccccc2)cn1,Clc1ccc(Cc2ccccc2)[c]n1 + [H],453
cyano,N#Cc1ccc(Cc2ccccc2)cn1,N#Cc1ccc(Cc2ccccc2)[c]n1 + [H],450
ethyl,CCc1ccc(Cc2ccccc2)cn1,CCc1ccc(Cc2ccccc2)[c]n1 + [H],446
H,3-benzylpyridine (c1ccc(Cc2cccnc2)cc1),[c]1ncccc1Cc1ccccc1 + [H],447
fluoro,Fc1ccc(Cc2ccccc2)cn1,Fc1ccc(Cc2ccccc2)[c]n1 + [H],454
acetoxy,CC(=O)Oc1ccc(Cc2ccccc2)cn1,CC(=O)Oc1ccc(Cc2ccccc2)[c]n1 + [H],453
methylsulfonyl,CS(=O)(=O)c1ccc(Cc2ccccc2)cn1,CS(=O)(=O)c1ccc(Cc2ccccc2)[c]n1 + [H],452
trifluoromethyl,FC(F)(F)c1ccc(Cc2ccccc2)cn1,FC(F)(F)c1ccc(Cc2ccccc2)[c]n1 + [H],452
acetamido,CC(=O)Nc1ccc(Cc2ccccc2)cn1,CC(=O)Nc1ccc(Cc2ccccc2)[c]n1 + [H],452
bromo,Brc1ccc(Cc2ccccc2)cn1,Brc1ccc(Cc2ccccc2)[c]n1 + [H],453
tert-butyl,CC(C)(C)c1ccc(Cc2ccccc2)cn1,CC(C)(C)c1ccc(Cc2ccccc2)[c]n1 + [H],444
methyl,Cc1ccc(Cc2ccccc2)cn1,Cc1ccc(Cc2ccccc2)[c]n1 + [H],447
carboxy,O=C(O)c1ccc(Cc2ccccc2)cn1,O=C(O)c1ccc(Cc2ccccc2)[c]n1 + [H],455
formyl,O=Cc1ccc(Cc2ccccc2)cn1,O=Cc1ccc(Cc2ccccc2)[c]n1 + [H],450
methoxycarbonyl,COC(=O)c1ccc(Cc2ccccc2)cn1,COC(=O)c1ccc(Cc2ccccc2)[c]n1 + [H],447
vinyl,C=Cc1ccc(Cc2ccccc2)cn1,C=Cc1ccc(Cc2ccccc2)[c]n1 + [H],446
dimethylamino,CN(C)c1ccc(Cc2ccccc2)cn1,CN(C)c1ccc(Cc2ccccc2)[c]n1 + [H],446
nitro,O=[N+]([O-])c1ccc(Cc2ccccc2)cn1,O=[N+]([O-])c1ccc(Cc2ccccc2)[c]n1 + [H],455
methoxy,COc1ccc(Cc2ccccc2)cn1,COc1ccc(Cc2ccccc2)[c]n1 + [H],452
carbamoyl,NC(=O)c1ccc(Cc2ccccc2)cn1,NC(=O)c1ccc(Cc2ccccc2)[c]n1 + [H],451
mercapto,Sc1ccc(Cc2ccccc2)cn1,Sc1ccc(Cc2ccccc2)[c]n1 + [H],450
cyclopropyl,c1ccc(Cc2ccc(C3CC3)nc2)cc1,[c]1nc(C2CC2)ccc1Cc1ccccc1 + [H],446
ethynyl,C#Cc1ccc(Cc2ccccc2)cn1,C#Cc1ccc(Cc2ccccc2)[c]n1 + [H],447
aminomethyl,NCc1ccc(Cc2ccccc2)cn1,NCc1ccc(Cc2ccccc2)[c]n1 + [H],447
hydroxymethyl,OCc1ccc(Cc2ccccc2)cn1,OCc1ccc(Cc2ccccc2)[c]n1 + [H],453
methylthio,CSc1ccc(Cc2ccccc2)cn1,CSc1ccc(Cc2ccccc2)[c]n1 + [H],450

Deprotonation enthalpy:

substituent,molecule,product,deprotonation enthalpy (kJ/mol)
methoxycarbonyl,COC(=O)CSCC=O,COC(=O)[CH-]SCC=O,1473
carbamoyl,NC(=O)CSCC=O,NC(=O)[CH-]SCC=O,1483
acetyl,CC(=O)CSCC=O,CC(=O)[CH-]SCC=O,1461
methylsulfonyl,CS(=O)(=O)CSCC=O,CS(=O)(=O)[CH-]SCC=O,1458
cyano,N#CCSCC=O,N#C[CH-]SCC=O,1458
nitro,O=CCSC[N+](=O)[O-],O=CCS[CH-][N+](=O)[O-],1416
carboxy,O=CCSCC(=O)O,O=CCS[CH-]C(=O)O,1455
formyl,O=CCSCC=O,O=C[CH-]SCC=O,1439